Bond dissociation enthalpy by substituent (computed, gas phase, 298.15 K, machine-learned potential, ±2 kJ/mol)

substituent	molecule	product	bond dissociation enthalpy (kJ/mol)
chloro	NCNC(=O)c1cccc(Cl)c1	NCN[C]=O + Clc1c[c]ccc1	422
H	NCNC(=O)c1ccccc1	NCN[C]=O + [c]1ccccc1	423
aminomethyl	NCNC(=O)c1cccc(CN)c1	NCN[C]=O + NCc1c[c]ccc1	424
benzyl	NCNC(=O)c1cccc(Cc2ccccc2)c1	NCN[C]=O + [c]1cccc(Cc2ccccc2)c1	424
acetyl	CC(=O)c1cccc(C(=O)NCN)c1	CC(=O)c1c[c]ccc1 + NCN[C]=O	425
carboxy	NCNC(=O)c1cccc(C(=O)O)c1	NCN[C]=O + O=C(O)c1c[c]ccc1	425
hydroxy	NCNC(=O)c1cccc(O)c1	NCN[C]=O + Oc1c[c]ccc1	425
acetoxy	CC(=O)Oc1cccc(C(=O)NCN)c1	CC(=O)Oc1c[c]ccc1 + NCN[C]=O	426

substituent	molecule	product	bond dissociation enthalpy (kJ/mol)
formyl	CC(=O)CC(CO)CC=O	CC(=O)C[CH]CO + [CH2]C=O	339
acetyl	CC(=O)CC(CO)CC(C)=O	[CH2]C(C)=O + CC(=O)C[CH]CO	349
ethyl	CCCC(CO)CC(C)=O	[CH2]CC + CC(=O)C[CH]CO	365
hydroxy	CC(=O)CC(CO)CO	CC(=O)C[CH]CO + [CH2]O	368
H	CC(=O)CC(C)CO	CC(=O)C[CH]CO + [CH3]	371
aminomethyl	CC(=O)CC(CO)CCN	CC(=O)C[CH]CO + [CH2]CN	376
trifluoromethyl	CC(=O)CC(CO)CC(F)(F)F	CC(=O)C[CH]CO + [CH2]C(F)(F)F	383

substituent	molecule	product	bond dissociation enthalpy (kJ/mol)
carboxy	C=C(C)C(=O)CCC(=O)C(=O)O	C=C(C)C(=O)C[CH]C(=O)C(=O)O + [H]	383
H	C=C(C)C(=O)CCC=O	C=C(C)C(=O)C[CH]C=O + [H]	384
4-aminophenyl	C=C(C)C(=O)CCC(=O)c1ccc(N)cc1	C=C(C)C(=O)C[CH]C(=O)c1ccc(N)cc1 + [H]	389
chloro	C=C(C)C(=O)CCC(=O)Cl	C=C(C)C(=O)C[CH]C(=O)Cl + [H]	394
2-oxopropyl	C=C(C)C(=O)CCC(=O)CC(C)=O	C=C(C)C(=O)C[CH]C(=O)CC(C)=O + [H]	395
methoxy	C=C(C)C(=O)CCC(=O)OC	C=C(C)C(=O)C[CH]C(=O)OC + [H]	399